**Deprotonation enthalpies of C#CCNC(=O)C(C)N, calculated (gas phase, 298.15 K, ±2 kJ/mol)**

{"ion_formed": "C#CC[N-]C(=O)C(C)N", "atom": "N", "deprotonation_enthalpy_kj_per_mol": 1472.0}
{"ion_formed": "[C-]#CCNC(=O)C(C)N", "atom": "C", "deprotonation_enthalpy_kj_per_mol": 1548.2}
{"ion_formed": "C#CCNC(=O)[C-](C)N", "atom": "C", "deprotonation_enthalpy_kj_per_mol": 1565.6}